## Enthalpies of isomers, calculated (isolated molecules, 298.15 K)

### C7H13F3N2O2 (±0.01 eV)

{"isomer": "OCCN1CC[C@@H](NO)[C@@H]1C(F)(F)F", "delta_h_relative_to_the_lowest_isomer_listed_ev": 0.000}
{"isomer": "OCCN1CC[C@@H](NO)[C@H]1C(F)(F)F", "delta_h_relative_to_the_lowest_isomer_listed_ev": 0.058}

### C4H9F3OSi (±0.018 eV)

{"isomer": "CCC[SiH2]OC(F)(F)F", "delta_h_relative_to_the_lowest_isomer_listed_ev": 0.000}
{"isomer": "CCCO[SiH2]C(F)(F)F", "delta_h_relative_to_the_lowest_isomer_listed_ev": 0.873}
{"isomer": "CC[SiH2]COC(F)(F)F", "delta_h_relative_to_the_lowest_isomer_listed_ev": 1.571}

### C8H13NO (±0.009 eV)

{"isomer": "C=C/C=C(\\C(C)=O)N(C)C", "delta_h_relative_to_the_lowest_isomer_listed_ev": 0.000}
{"isomer": "C=C/C=C(/C(C)=O)N(C)C", "delta_h_relative_to_the_lowest_isomer_listed_ev": 0.036}

### C7H10ClNO2 (±0.02 eV)

{"isomer": "CC(=O)O[C@@H](CC#N)CCCl", "delta_h_relative_to_the_lowest_isomer_listed_ev": 0.000}
{"isomer": "N[C@@](O)(CCCl)c1ccco1", "delta_h_relative_to_the_lowest_isomer_listed_ev": 0.788}
{"isomer": "C=C(Cl)CO/C=C\\NC(C)=O", "delta_h_relative_to_the_lowest_isomer_listed_ev": 1.332}
{"isomer": "O=[N+]([O-])[C@@H]1CCC=C[C@H]1CCl", "delta_h_relative_to_the_lowest_isomer_listed_ev": 3.056}
{"isomer": "C=C[C@@H](Cl)C[C@@H](C=C)[N+](=O)[O-]", "delta_h_relative_to_the_lowest_isomer_listed_ev": 4.003}

### C13H17ClNO4P (±0.013 eV)

{"isomer": "CN[C@@H](C)c1ccc(Cl)c([P@](C)CC(=O)O)c1C(=O)O", "delta_h_relative_to_the_lowest_isomer_listed_ev": 0.000}
{"isomer": "CN[C@@H](C)c1ccc(Cl)c([P@@](C)CC(=O)O)c1C(=O)O", "delta_h_relative_to_the_lowest_isomer_listed_ev": 0.037}

### C11H12N2O (±0.01 eV)

{"isomer": "C=C/C=C(/C(N)=O)c1ccc(N)cc1", "delta_h_relative_to_the_lowest_isomer_listed_ev": 0.000}
{"isomer": "C=C/C=C(\\C(N)=O)c1ccc(N)cc1", "delta_h_relative_to_the_lowest_isomer_listed_ev": 0.065}

### C12H17NO (±0.01 eV)

{"isomer": "C=C[C@@H](C#CC)C[C@@H](C=C)NC(C)=O", "delta_h_relative_to_the_lowest_isomer_listed_ev": 0.000}
{"isomer": "C=C[C@@H](C#CC)C[C@H](C=C)NC(C)=O", "delta_h_relative_to_the_lowest_isomer_listed_ev": 0.004}

### C10H13FO2S (±0.03 eV)

{"isomer": "C[C@@H](Cc1cccs1)OC(=O)CCF", "delta_h_relative_to_the_lowest_isomer_listed_ev": 0.000}
{"isomer": "CC(C)c1cccc(S(C)(=O)=O)c1F", "delta_h_relative_to_the_lowest_isomer_listed_ev": 0.495}